Enthalpies of homolysis, calculated (gas phase, 298.15 K, some bonds left out, ±2 kJ/mol)

**CC=CC=N**

bond: radicals formed | enthalpy of homolysis (kJ/mol)
C-H: C[C]=CC=N + [H] (hydrogen atom) | 454
C-H: CC=[C]C=N + [H] (hydrogen atom) | 447
C-C: [CH]=CC + [CH]=N | 436
C-C: [CH3] (methyl radical) + [CH]=CC=N | 431
C-H: CC=C[C]=N + [H] (hydrogen atom) | 404
N-H: CC=CC=[N] + [H] (hydrogen atom) | 381
C-H: [CH2]C=CC=N + [H] (hydrogen atom) | 352

**CN(C)c1cccc2ccc(C#N)cc12**

C-C: CN(C)c1cccc2cc[c]cc12 + [C]#N | 562
C-H: CN(C)c1cccc2c[c]c(C#N)cc12 + [H] (hydrogen atom) | 479
C-H: CN(C)c1cc[c]c2ccc(C#N)cc12 + [H] (hydrogen atom) | 477
C-H: CN(C)c1cccc2ccc(C#N)[c]c12 + [H] (hydrogen atom) | 476
C-H: CN(C)c1cccc2[c]cc(C#N)cc12 + [H] (hydrogen atom) | 475
C-H: CN(C)c1[c]ccc2ccc(C#N)cc12 + [H] (hydrogen atom) | 471
C-H: CN(C)c1c[c]cc2ccc(C#N)cc12 + [H] (hydrogen atom) | 470
C-N: C[N]C + N#Cc1ccc2ccc[c]c2c1 | 397
C-H: [CH2]N(C)c1cccc2ccc(C#N)cc12 + [H] (hydrogen atom) | 386
C-N: [CH3] (methyl radical) + C[N]c1cccc2ccc(C#N)cc12 | 278

**C=C(C=NO)ON=C(CNC)c1cc(NO)co1**

C-H: C=C(C=NO)ON=C(CNC)c1cc(NO)[c]o1 + [H] (hydrogen atom) | 509
C-H: C=C(C=NO)ON=C(CNC)c1[c]c(NO)co1 + [H] (hydrogen atom) | 507
C-H: [CH]=C(C=NO)ON=C(CNC)c1cc(NO)co1 + [H] (hydrogen atom) | 481
C-C: C=[C]ON=C(CNC)c1cc(NO)co1 + [CH]=NO | 469
C-H: C=C([C]=NO)ON=C(CNC)c1cc(NO)co1 + [H] (hydrogen atom) | 447
N-H: C=C(C=NO)ON=C(C[N]C)c1cc(NO)co1 + [H] (hydrogen atom) | 396
C-H: [CH2]NCC(=NOC(=C)C=NO)c1cc(NO)co1 + [H] (hydrogen atom) | 387
C-C: C=C(C=NO)ON=[C]c1cc(NO)co1 + [CH2]NC | 384
C-N: C=C(C=NO)ON=C(CNC)c1c[c]co1 + [NH]O | 371
O-H: C=C(C=N[O])ON=C(CNC)c1cc(NO)co1 + [H] (hydrogen atom) | 354
C-N: C=C(C=NO)ON=C(C[NH])c1cc(NO)co1 + [CH3] (methyl radical) | 343
C-H: C=C(C=NO)ON=C([CH]NC)c1cc(NO)co1 + [H] (hydrogen atom) | 325
N-H: C=C(C=NO)ON=C(CNC)c1cc([N]O)co1 + [H] (hydrogen atom) | 310
O-H: C=C(C=NO)ON=C(CNC)c1cc(N[O])co1 + [H] (hydrogen atom) | 306
C-N: [CH2]C(=NOC(=C)C=NO)c1cc(NO)co1 + C[NH] | 294
C-O: C=[C]C=NO + CNCC(=N[O])c1cc(NO)co1 | 293
N-O: C=C(C=[N])ON=C(CNC)c1cc(NO)co1 + [OH] (hydroxyl radical) | 262
N-O: C=C(C=NO)ON=C(CNC)c1cc([NH])co1 + [OH] (hydroxyl radical) | 204
N-O: C=C([O])C=NO + CNCC(=[N])c1cc(NO)co1 | 141

**CNCS**

N-H: C[N]CS + [H] (hydrogen atom) | 401
C-H: [CH2]NCS + [H] (hydrogen atom) | 388
C-H: CN[CH]S + [H] (hydrogen atom) | 376
S-H: CNC[S] + [H] (hydrogen atom) | 364
C-N: [CH3] (methyl radical) + [NH]CS | 346
C-N: C[NH] + [CH2]S | 328
C-S: [CH2]NC + [SH] (sulfanyl radical) | 288

**CSN1CCC(S)CC1=O**

C-H: CSN1C[CH]C(S)CC1=O + [H] (hydrogen atom) | 413
C-H: [CH2]SN1CCC(S)CC1=O + [H] (hydrogen atom) | 400
C-H: CSN1CC[C](S)CC1=O + [H] (hydrogen atom) | 389
C-H: CSN1CCC(S)[CH]C1=O + [H] (hydrogen atom) | 388
C-H: CSN1[CH]CC(S)CC1=O + [H] (hydrogen atom) | 386
S-H: CSN1CCC([S])CC1=O + [H] (hydrogen atom) | 368
C-S: CSN1CC[CH]CC1=O + [SH] (sulfanyl radical) | 309
N-S: C[S] + O=C1CC(S)CC[N]1 | 295
C-S: [CH3] (methyl radical) + O=C1CC(S)CCN1[S] | 276

**COC(C)CCC(F)(F)F**

C-F: COC(C)CC[C](F)F + [F] (fluorine atom) | 535
C-C: [CH2]CC(C)OC + F[C](F)F | 428
C-H: [CH2]C(CCC(F)(F)F)OC + [H] (hydrogen atom) | 427
C-H: COC(C)C[CH]C(F)(F)F + [H] (hydrogen atom) | 427
C-H: COC(C)[CH]CC(F)(F)F + [H] (hydrogen atom) | 422
C-H: [CH2]OC(C)CCC(F)(F)F + [H] (hydrogen atom) | 403
C-H: CO[C](C)CCC(F)(F)F + [H] (hydrogen atom) | 398
C-C: [CH2]C(C)OC + [CH2]C(F)(F)F | 397
C-C: C[CH]OC + [CH2]CC(F)(F)F | 363
C-O: C[O] (methoxy radical) + C[CH]CCC(F)(F)F | 363
C-C: CO[CH]CCC(F)(F)F + [CH3] (methyl radical) | 362
C-O: [CH3] (methyl radical) + CC([O])CCC(F)(F)F | 354

**O=C(NC#Cc1nnco1)NC1CCCCNCC1**

C-C: [C]#CNC(=O)NC1CCCCNCC1 + [c]1nnco1 | 565
C-N: [NH]C(=O)NC1CCCCNCC1 + [C]#Cc1nnco1 | 542
C-H: O=C(NC#Cc1nn[c]o1)NC1CCCCNCC1 + [H] (hydrogen atom) | 506
N-H: O=C([N]C1CCCCNCC1)NC#Cc1nnco1 + [H] (hydrogen atom) | 465
C-N: O=[C]NC#Cc1nnco1 + [NH]C1CCCCNCC1 | 442
C-N: [NH]C(=O)NC#Cc1nnco1 + [CH]1CCCCNCC1 | 415
C-H: O=C(NC#Cc1nnco1)NC1CC[CH]CNCC1 + [H] (hydrogen atom) | 407
C-H: O=C(NC#Cc1nnco1)NC1CCC[CH]NCC1 + [H] (hydrogen atom) | 401
C-H: O=C(NC#Cc1nnco1)NC1C[CH]CCNCC1 + [H] (hydrogen atom) | 401
N-H: O=C(NC#Cc1nnco1)NC1CCCC[N]CC1 + [H] (hydrogen atom) | 399
C-H: O=C(NC#Cc1nnco1)NC1[CH]CCCNCC1 + [H] (hydrogen atom) | 399
C-H: O=C(NC#Cc1nnco1)NC1[CH]CNCCCC1 + [H] (hydrogen atom) | 399
C-H: O=C(NC#Cc1nnco1)N[C]1CCCCNCC1 + [H] (hydrogen atom) | 393
N-H: O=C([N]C#Cc1nnco1)NC1CCCCNCC1 + [H] (hydrogen atom) | 387
C-H: O=C(NC#Cc1nnco1)NC1C[CH]NCCCC1 + [H] (hydrogen atom) | 382
C-N: O=[C]NC1CCCCNCC1 + [NH]C#Cc1nnco1 | 328